# Computed reaction enthalpies from bond strengths (gas phase, 298.15 K, bond dissociation enthalpies in kcal/mol, machine-learned potential, ±0.6 kcal/mol)

CC(C)(C)c1nc(C2CC2)cs1 + ClCl (chlorine) → Cl (hydrogen chloride) + CC(C)(C)c1nc(C2CC2Cl)cs1; broken H-C in CC(C)(C)c1nc(C2CC2)cs1 108.8, Cl-Cl in ClCl (chlorine) 57.8; formed H-Cl in Cl (hydrogen chloride) 103.0, C-Cl in CC(C)(C)c1nc(C2CC2Cl)cs1 92.3; ΔH 166.6 - 195.3 = -28.7 kcal/mol